Computed conformers (gas phase, atoms numbered as in the SMILES, hydrogens last, machine-learned potential, ±0.1 kcal/mol)

**N#CCN(C=O)CS**

conformer	shape	energy above the lowest (kcal/mol)
1	C2-C3-N4-C5 -131°; C3-N4-C5-O6 -165°; C3-N4-C7-S8 75°; N4-C7-S8-H14 71°	0.00
2	C2-C3-N4-C5 136°; C3-N4-C5-O6 -5°; C3-N4-C7-S8 -63°; N4-C7-S8-H14 90°	0.24
3	C2-C3-N4-C5 -114°; C3-N4-C5-O6 -4°; C3-N4-C7-S8 -96°; N4-C7-S8-H14 69°	1.53
4	C2-C3-N4-C5 -80°; C3-N4-C5-O6 -3°; C3-N4-C7-S8 -58°; N4-C7-S8-H14 -60°	2.01

**N#CCN(C=O)Cc1ccc([N+](=O)[O-])cc1**

conformer	shape	energy above the lowest (kcal/mol)
1	C2-C3-N4-C5 125°; C3-N4-C5-O6 1°; C3-N4-C7-C8 -59°; N4-C7-C8-C9 115°; C10-C11-N12-O13 0°	0.00
2	C2-C3-N4-C5 127°; C3-N4-C5-O6 172°; C3-N4-C7-C8 -70°; N4-C7-C8-C9 108°; C10-C11-N12-O13 -2°	0.37
3	C2-C3-N4-C5 98°; C3-N4-C5-O6 0°; C3-N4-C7-C8 64°; N4-C7-C8-C9 64°; C10-C11-N12-O13 -179°	1.57

**N#Cc1ccc(CN(C=O)CB(O)O)cc1**

conformer	shape	energy above the lowest (kcal/mol)
1	C5-C6-C7-N8 -125°; C6-C7-N8-C9 -111°; C7-N8-C9-O10 170°; C7-N8-C11-B12 -100°; N8-C11-B12-O13 126°; hydrogen bond O14-H···O10 1.88 Å	0.00
2	C5-C6-C7-N8 21°; C6-C7-N8-C9 -116°; C7-N8-C9-O10 -179°; C7-N8-C11-B12 -152°; N8-C11-B12-O13 -131°	4.25
3	C5-C6-C7-N8 137°; C6-C7-N8-C9 116°; C7-N8-C9-O10 176°; C7-N8-C11-B12 -107°; N8-C11-B12-O13 -55°; hydrogen bond O13-H···O10 1.88 Å	4.38
4	C5-C6-C7-N8 -74°; C6-C7-N8-C9 97°; C7-N8-C9-O10 3°; C7-N8-C11-B12 79°; N8-C11-B12-O13 -148°	5.32

**N#Cc1ccc(CN(C=O)CC(F)(F)F)cc1**

conformer	shape	energy above the lowest (kcal/mol)
1	C5-C6-C7-N8 -116°; C6-C7-N8-C9 -105°; C7-N8-C9-O10 -2°; C7-N8-C11-C12 85°; N8-C11-C12-F13 179°	0.00
2	C5-C6-C7-N8 112°; C6-C7-N8-C9 98°; C7-N8-C9-O10 2°; C7-N8-C11-C12 -87°; N8-C11-C12-F13 -180°	0.01
3	C5-C6-C7-N8 121°; C6-C7-N8-C9 106°; C7-N8-C9-O10 1°; C7-N8-C11-C12 -82°; N8-C11-C12-F13 -57°	0.06
4	C5-C6-C7-N8 -122°; C6-C7-N8-C9 -116°; C7-N8-C9-O10 177°; C7-N8-C11-C12 78°; N8-C11-C12-F13 -66°	0.36

**N#Cc1ccc(CN(C=O)CC2CCC2)cc1**

conformer	shape	energy above the lowest (kcal/mol)
1	C5-C6-C7-N8 -126°; C6-C7-N8-C9 -96°; C7-N8-C9-O10 3°; C7-N8-C11-C12 -74°; N8-C11-C12-C13 -168°	0.00
2	C5-C6-C7-N8 53°; C6-C7-N8-C9 -95°; C7-N8-C9-O10 3°; C7-N8-C11-C12 -69°; N8-C11-C12-C13 -166°	0.42
3	C5-C6-C7-N8 -111°; C6-C7-N8-C9 -98°; C7-N8-C9-O10 -1°; C7-N8-C11-C12 74°; N8-C11-C12-C13 66°	0.60
4	C5-C6-C7-N8 -110°; C6-C7-N8-C9 -98°; C7-N8-C9-O10 -2°; C7-N8-C11-C12 76°; N8-C11-C12-C13 170°	0.97
5	C5-C6-C7-N8 36°; C6-C7-N8-C9 -95°; C7-N8-C9-O10 5°; C7-N8-C11-C12 -75°; N8-C11-C12-C13 80°	1.00

**N#Cc1ccc(CN(C=O)CCl)cc1**

conformer	shape	energy above the lowest (kcal/mol)
1	C5-C6-C7-N8 -111°; C6-C7-N8-C9 -112°; C7-N8-C9-O10 6°; C7-N8-C11-Cl12 72°	0.00
2	C5-C6-C7-N8 -61°; C6-C7-N8-C9 132°; C7-N8-C9-O10 171°; C7-N8-C11-Cl12 -67°	0.95
3	C5-C6-C7-N8 136°; C6-C7-N8-C9 128°; C7-N8-C9-O10 172°; C7-N8-C11-Cl12 -68°	0.98
4	C5-C6-C7-N8 -114°; C6-C7-N8-C9 -93°; C7-N8-C9-O10 -2°; C7-N8-C11-Cl12 -79°	1.12
5	C5-C6-C7-N8 -117°; C6-C7-N8-C9 -103°; C7-N8-C9-O10 175°; C7-N8-C11-Cl12 -83°	2.84